**Computed acidities (isolated molecules, 298.15 K, from a machine-learned potential, ±2 kJ/mol)**

O=Cc1cccc(C(=O)NCC(=O)O)c1

ion formed: atom | deprotonation enthalpy (kJ/mol)
- O=Cc1cccc(C(=O)NCC(=O)[O-])c1: O | 1365
- O=Cc1cccc(C(=O)[N-]CC(=O)O)c1: N | 1372
- O=Cc1cccc(C(=O)N[CH-]C(=O)O)c1: C | 1458

Cc1ccc(CN)[nH]1

- Cc1ccc(CN)[n-]1: N | 1489
- Cc1ccc(C[NH-])[nH]1: N | 1615

COc1ccc(COS(C)(=O)=O)cc1

- [CH2-]S(=O)(=O)OCc1ccc(OC)cc1: C | 1517

CCCC(=O)N(C)C[N+](=O)[O-]

- CCCC(=O)N(C)[CH-][N+](=O)[O-]: C | 1443
- CC[CH-]C(=O)N(C)C[N+](=O)[O-]: C | 1511